## Isomers, computed (isolated molecules, 298.15 K)

### C11H8FNO (±1 kJ/mol)

isomer: enthalpy above the lowest of these (kJ/mol)
- N#C/C=C\C(=O)Cc1ccc(F)cc1: 6.3
- N#C/C=C/C(=O)Cc1ccc(F)cc1: 0.0

### C12H11NO (±3 kJ/mol)

- C#C[C@H]1CC[C@@H](c2ccncc2)C1=O: 176.6
- C#Cc1cccc(C(=O)NCC=C)c1: 168.7
- O=Cc1c[nH]c2cc(C3CC3)ccc12: 59.2
- N#Cc1ccc([C@H]2CCCC2=O)cc1: 0.0

### C16H26OS3 (±1.3 kJ/mol)

- C[C@H]([C@H]1CO[C@@H]2CCSC[C@@H]12)[C@@H]1C[C@H]2SCCC[C@H]2S1: 27.0
- C[C@H]([C@@H]1CO[C@H]2CCSC[C@H]12)[C@H]1C[C@@H]2SCCC[C@H]2S1: 12.7
- C[C@H]([C@H]1CO[C@H]2CCSC[C@@H]12)[C@H]1C[C@H]2SCCC[C@@H]2S1: 8.2
- C[C@H]([C@H]1CO[C@@H]2CCSC[C@H]12)[C@H]1C[C@@H]2SCCC[C@@H]2S1: 0.0

### C7H12BClO3 (±0.9 kJ/mol)

- O=C(B(O)O)[C@H]1CCC[C@H](Cl)C1: 1.1
- O=C(B(O)O)[C@H]1CCC[C@@H](Cl)C1: 0.0

### C13H12OS2 (±1.1 kJ/mol)

- C=C(CO/C=C/c1cccs1)c1cccs1: 2.7
- C=C(CO/C=C\c1cccs1)c1cccs1: 0.0

### C8H11N3O2S (±3 kJ/mol)

- O/N=C/[C@H]1CC[C@@H](Oc2ncsn2)C1: 215.5
- O=C(Oc1ncns1)N1CCCCC1: 0.0

### C8H12O3S (±0.9 kJ/mol)

- CSC[C@H](O)[C@H](O)c1ccco1: 6.8
- CSC[C@H](O)[C@@H](O)c1ccco1: 0.0

### C9H16N5O3PS (±1.2 kJ/mol)

- Cc1cnc(NN)c(S(N)(=O)=O)c1[P@](C)C/C=N/O: 2.3
- Cc1cnc(NN)c(S(N)(=O)=O)c1[P@](C)C/C=N\O: 0.0